# Bonds broken and formed (computed, isolated molecules, 298.15 K, bond dissociation enthalpies in kcal/mol, from a machine-learned potential, ±0.6 kcal/mol)

COC(=O)Cc1cccc(OS(C)(=O)=O)c1 + Cl (hydrogen chloride) → CS(=O)(=O)Oc1cccc(CCl)c1 + COC=O (methyl formate)
Broken: C-C in COC(=O)Cc1cccc(OS(C)(=O)=O)c1 82.0, Cl-H in Cl (hydrogen chloride) 103.0
Formed: C-Cl in CS(=O)(=O)Oc1cccc(CCl)c1 71.6, C-H in COC=O (methyl formate) 99.4
ΔH = 185.0 - 171.0 = 14.0 kcal/mol

COCCc1cccc(C(=O)OC)c1 + O (water) → CO (methanol) + COCCc1cccc(C(=O)O)c1
Broken: C-O in COCCc1cccc(C(=O)OC)c1 87.2, O-H in O (water) 118.6
Formed: C-O in CO (methanol) 91.8, O-H in COCCc1cccc(C(=O)O)c1 109.2
ΔH = 205.8 - 201.0 = 4.8 kcal/mol

COCCc1cccc(C(C)(C)C)c1 + ClCl (chlorine) → CC(C)(C)c1cccc(CCl)c1 + COCCl
Broken: C-C in COCCc1cccc(C(C)(C)C)c1 74.7, Cl-Cl in ClCl (chlorine) 57.8
Formed: C-Cl in CC(C)(C)c1cccc(CCl)c1 71.7, C-Cl in COCCl 83.4
ΔH = 132.5 - 155.1 = -22.6 kcal/mol

COCCc1cccc(C(C)C)c1 + OO (hydrogen peroxide) → COCCc1cccc(C(C)O)c1 + CO (methanol)
Broken: C-C in COCCc1cccc(C(C)C)c1 76.6, O-O in OO (hydrogen peroxide) 50.1
Formed: C-O in COCCc1cccc(C(C)O)c1 83.7, C-O in CO (methanol) 91.8
ΔH = 126.7 - 175.5 = -48.8 kcal/mol

COCc1cccc(CC(C)=O)c1 + [H][H] (hydrogen) → COCc1cccc(CC=O)c1 + C (methane)
Broken: C-C in COCc1cccc(CC(C)=O)c1 84.8, H-H in [H][H] (hydrogen) 104.1
Formed: C-H in COCc1cccc(CC=O)c1 89.3, C-H in C (methane) 104.7
ΔH = 188.9 - 194.0 = -5.1 kcal/mol